## Bonds broken and formed (calculated, gas phase, 298.15 K, bond dissociation enthalpies in kcal/mol, machine-learned potential, ±0.5 kcal/mol)

C=CCC(=O)N(C)CC(C)=O + water (O) → methanol (CO) + C=CCC(=O)N(C)CC=O: ΔH 23.3 kcal/mol
  broken: C-C in C=CCC(=O)N(C)CC(C)=O 85.6, O-H in water (O) 118.6
  formed: C-O in methanol (CO) 91.8, C-H in C=CCC(=O)N(C)CC=O 89.1

C=CCC(=O)N(C)CCC + hydrogen fluoride (F) → CCCN(C)C(=O)CF + ethylene (C=C): ΔH 16.6 kcal/mol
  broken: C-C in C=CCC(=O)N(C)CCC 96.8, F-H in hydrogen fluoride (F) 136.3
  formed: C-F in CCCN(C)C(=O)CF 106.0, C-H in ethylene (C=C) 110.5

C=CCC(=O)N(C)CCO + hydrogen peroxide (OO) → C=C(O)CC(=O)N(C)CCO + water (O): ΔH -72.1 kcal/mol
  broken: C-H in C=CCC(=O)N(C)CCO 106.8, O-O in hydrogen peroxide (OO) 50.1
  formed: C-O in C=C(O)CC(=O)N(C)CCO 110.4, H-O in water (O) 118.6